Calculated conformers (gas phase, atoms numbered as in the SMILES, hydrogens last, machine-learned potential, ±0.4 kJ/mol)

**FC/C=C/C=C/C=C\c1ccc(C(F)(F)F)cc1**

conformer,shape,relative energy (kJ/mol)
1,F1-C2-C3-C4 0°; C3-C4-C5-C6 -180°; C5-C6-C7-C8 177°; C7-C8-C9-C10 142°; C11-C12-C13-F14 -107°,0.00
2,F1-C2-C3-C4 -122°; C3-C4-C5-C6 26°; C5-C6-C7-C8 176°; C7-C8-C9-C10 -41°; C11-C12-C13-F14 31°,11.65
3,F1-C2-C3-C4 -123°; C3-C4-C5-C6 23°; C5-C6-C7-C8 173°; C7-C8-C9-C10 -40°; C11-C12-C13-F14 117°,11.73
4,F1-C2-C3-C4 1°; C3-C4-C5-C6 179°; C5-C6-C7-C8 37°; C7-C8-C9-C10 45°; C11-C12-C13-F14 155°,15.17
5,F1-C2-C3-C4 -121°; C3-C4-C5-C6 179°; C5-C6-C7-C8 37°; C7-C8-C9-C10 44°; C11-C12-C13-F14 50°,15.52

**FC/C=C/C=C\C=C\c1ccc(C(F)(F)F)cc1**

conformer,shape,relative energy (kJ/mol)
1,F1-C2-C3-C4 -1°; C3-C4-C5-C6 180°; C5-C6-C7-C8 180°; C7-C8-C9-C10 -174°; C11-C12-C13-F14 109°,0.00
2,F1-C2-C3-C4 -120°; C3-C4-C5-C6 179°; C5-C6-C7-C8 -180°; C7-C8-C9-C10 6°; C11-C12-C13-F14 -166°,0.86
3,F1-C2-C3-C4 119°; C3-C4-C5-C6 43°; C5-C6-C7-C8 -175°; C7-C8-C9-C10 175°; C11-C12-C13-F14 69°,11.73
4,F1-C2-C3-C4 1°; C3-C4-C5-C6 42°; C5-C6-C7-C8 -175°; C7-C8-C9-C10 4°; C11-C12-C13-F14 70°,13.14
5,F1-C2-C3-C4 -120°; C3-C4-C5-C6 -174°; C5-C6-C7-C8 39°; C7-C8-C9-C10 -167°; C11-C12-C13-F14 -8°,14.05

**FC/C=C/C=C/C=C/c1ccccc1**

conformer,shape,relative energy (kJ/mol)
1,F1-C2-C3-C4 120°; C3-C4-C5-C6 -180°; C5-C6-C7-C8 179°; C7-C8-C9-C10 175°,0.00
2,F1-C2-C3-C4 118°; C3-C4-C5-C6 180°; C5-C6-C7-C8 27°; C7-C8-C9-C10 13°,13.76
3,F1-C2-C3-C4 1°; C3-C4-C5-C6 30°; C5-C6-C7-C8 -179°; C7-C8-C9-C10 -179°,13.95
4,F1-C2-C3-C4 1°; C3-C4-C5-C6 32°; C5-C6-C7-C8 29°; C7-C8-C9-C10 11°,27.27
5,F1-C2-C3-C4 -118°; C3-C4-C5-C6 -20°; C5-C6-C7-C8 30°; C7-C8-C9-C10 -164°,28.74

**FC/C=C/C=C/C=C\c1ccccc1**

conformer,shape,relative energy (kJ/mol)
1,F1-C2-C3-C4 -122°; C3-C4-C5-C6 180°; C5-C6-C7-C8 -177°; C7-C8-C9-C10 41°,0.00
2,F1-C2-C3-C4 -123°; C3-C4-C5-C6 24°; C5-C6-C7-C8 -176°; C7-C8-C9-C10 -140°,12.28
3,F1-C2-C3-C4 1°; C3-C4-C5-C6 26°; C5-C6-C7-C8 -176°; C7-C8-C9-C10 41°,13.28
4,F1-C2-C3-C4 2°; C3-C4-C5-C6 27°; C5-C6-C7-C8 176°; C7-C8-C9-C10 142°,13.59
5,F1-C2-C3-C4 1°; C3-C4-C5-C6 178°; C5-C6-C7-C8 36°; C7-C8-C9-C10 44°,17.23

**FC/C=C/C=C\C=C\c1ccccc1**

conformer,shape,relative energy (kJ/mol)
1,F1-C2-C3-C4 -1°; C3-C4-C5-C6 180°; C5-C6-C7-C8 -179°; C7-C8-C9-C10 2°,0.00
2,F1-C2-C3-C4 119°; C3-C4-C5-C6 42°; C5-C6-C7-C8 -176°; C7-C8-C9-C10 -5°,11.41
3,F1-C2-C3-C4 -121°; C3-C4-C5-C6 40°; C5-C6-C7-C8 -176°; C7-C8-C9-C10 -176°,12.46
4,F1-C2-C3-C4 118°; C3-C4-C5-C6 173°; C5-C6-C7-C8 -39°; C7-C8-C9-C10 167°,13.28

**Fc1ccc(/C=C/C=C/C=C/C(F)(F)F)cc1**

conformer,shape,relative energy (kJ/mol)
1,C4-C5-C6-C7 0°; C6-C7-C8-C9 180°; C8-C9-C10-C11 179°; C10-C11-C12-F13 -120°,0.00
2,C4-C5-C6-C7 0°; C6-C7-C8-C9 -180°; C8-C9-C10-C11 26°; C10-C11-C12-F13 0°,12.88
3,C4-C5-C6-C7 12°; C6-C7-C8-C9 29°; C8-C9-C10-C11 30°; C10-C11-C12-F13 -121°,26.34
4,C4-C5-C6-C7 19°; C6-C7-C8-C9 29°; C8-C9-C10-C11 -16°; C10-C11-C12-F13 -120°,28.57